# Effects of one substituent, computed (gas phase, 298.15 K, from a machine-learned potential, ±0.5 kcal/mol)

## Addition of bromine to the C=C bond with BrBr

substituent: molecule, product, reaction enthalpy (kcal/mol)
- methoxymethyl: COCC1C=CCC=C1, COCC1C=CCC(Br)C1Br, -28.1
- 2-furyl: C1=CC(c2ccco2)C=CC1, BrC1CC=CC(c2ccco2)C1Br, -28.9
- phenyl: C1=CC(c2ccccc2)C=CC1, BrC1CC=CC(c2ccccc2)C1Br, -28.0
- cyanomethyl: N#CCC1C=CCC=C1, N#CCC1C=CCC(Br)C1Br, -27.8
- 4-(trifluoromethyl)phenyl: FC(F)(F)c1ccc(C2C=CCC=C2)cc1, FC(F)(F)c1ccc(C2C=CCC(Br)C2Br)cc1, -27.6
- 2-hydroxyethyl: OCCC1C=CCC=C1, OCCC1C=CCC(Br)C1Br, -28.4
- fluoro: FC1C=CCC=C1, FC1C=CCC(Br)C1Br, -26.7
- methoxy: COC1C=CCC=C1, COC1C=CCC(Br)C1Br, -27.2

## Bond dissociation enthalpy

substituent: molecule, product, bond dissociation enthalpy (kcal/mol)
- acetyl: CC(=O)COC(=O)C(O)Br, CC(=O)COC(=O)C([O])Br + [H], 111.2
- benzyl: O=C(OCCc1ccccc1)C(O)Br, [O]C(Br)C(=O)OCCc1ccccc1 + [H], 110.8
- formyl: O=CCOC(=O)C(O)Br, [O]C(Br)C(=O)OCC=O + [H], 111.8
- chloro: O=C(OCCl)C(O)Br, [O]C(Br)C(=O)OCCl + [H], 111.9
- methylsulfonyl: CS(=O)(=O)COC(=O)C(O)Br, CS(=O)(=O)COC(=O)C([O])Br + [H], 110.7
- cyano: N#CCOC(=O)C(O)Br, N#CCOC(=O)C([O])Br + [H], 111.3
- trifluoromethyl: O=C(OCC(F)(F)F)C(O)Br, [O]C(Br)C(=O)OCC(F)(F)F + [H], 111.3
- carbamoyl: NC(=O)COC(=O)C(O)Br, NC(=O)COC(=O)C([O])Br + [H], 112.1